**Enthalpies of homolysis, computed (gas phase, 298.15 K, from a machine-learned potential, ±0.4 kcal/mol)**

**CS(=O)C=S**

bond: radicals formed, enthalpy of homolysis (kcal/mol)
C-S: C[S]=O + [CH]=S, 45.2
C-S: [CH3] (methyl radical) + O=[S]C=S, 47.7
C-H: CS(=O)[C]=S + [H] (hydrogen atom), 90.9
C-H: [CH2]S(=O)C=S + [H] (hydrogen atom), 101.2

**CSC=S**

C-S: [CH3] (methyl radical) + [S]C=S, 67.0
C-S: C[S] + [CH]=S, 73.9
C-H: CS[C]=S + [H] (hydrogen atom), 85.2
C-H: [CH2]SC=S + [H] (hydrogen atom), 94.3

**C[Si](C)(C)C=S**

C-Si: C[Si](C)C + [CH]=S, 83.1
C-H: C[Si](C)(C)[C]=S + [H] (hydrogen atom), 83.5
C-Si: [CH3] (methyl radical) + C[Si](C)C=S, 84.4
C-H: [CH2][Si](C)(C)C=S + [H] (hydrogen atom), 100.8

**Cc1ccc(C=S)cc1**

C-H: [CH2]c1ccc(C=S)cc1 + [H] (hydrogen atom), 87.1
C-H: Cc1ccc([C]=S)cc1 + [H] (hydrogen atom), 92.1
C-C: Cc1cc[c]cc1 + [CH]=S, 103.0
C-C: [CH3] (methyl radical) + S=Cc1cc[c]cc1, 103.9
C-H: Cc1[c]cc(C=S)cc1 + [H] (hydrogen atom), 112.6
C-H: Cc1c[c]c(C=S)cc1 + [H] (hydrogen atom), 113.1

**FC(F)(F)C=S**

C-C: F[C](F)F + [CH]=S, 86.6
C-H: FC(F)(F)[C]=S + [H] (hydrogen atom), 94.3
C-F: [F] (fluorine atom) + F[C](F)C=S, 102.2

**FC(F)C=S**

C-H: F[C](F)C=S + [H] (hydrogen atom), 79.4
C-C: F[CH]F + [CH]=S, 84.7
C-H: FC(F)[C]=S + [H] (hydrogen atom), 94.3
C-F: [F] (fluorine atom) + F[CH]C=S, 94.6

**FCC=S**

C-H: F[CH]C=S + [H] (hydrogen atom), 76.2
C-C: [CH2]F + [CH]=S, 84.3
C-F: [F] (fluorine atom) + [CH2]C=S, 90.3
C-H: FC[C]=S + [H] (hydrogen atom), 90.6

**Fc1ccc(C=S)cc1**

C-H: Fc1ccc([C]=S)cc1 + [H] (hydrogen atom), 92.2
C-C: Fc1cc[c]cc1 + [CH]=S, 103.1
C-H: Fc1c[c]c(C=S)cc1 + [H] (hydrogen atom), 113.6
C-H: Fc1[c]cc(C=S)cc1 + [H] (hydrogen atom), 115.2
C-F: [F] (fluorine atom) + S=Cc1cc[c]cc1, 126.8